Geometry, computed (isolated molecules, Å, at the energy minimum):

43
C16H21N3O2S
H 2.6822 0.4664 3.2277
S 3.4290 0.0377 0.4385
H -1.1795 -0.8882 0.0769
H 0.2001 0.7174 4.0689
H -2.9133 -1.4332 -1.0157
C -2.5550 0.4078 -4.3255
C -2.0811 0.3117 -1.9828
N -3.3359 -1.4622 -3.0186
O -1.2916 2.1505 -0.7069
H 4.1237 -1.5143 3.6604
H -0.6868 -1.4516 2.1485
C 2.3769 -0.5085 2.8280
C -1.4720 0.9453 -0.7699
C 0.0100 -0.3328 3.8310
H 1.1111 -2.1306 3.4366
H 3.3270 -2.3665 2.3355
N -1.8797 2.1314 -5.8173
C 1.3267 -1.1049 3.7545
H -2.9724 0.5267 -6.4889
C -0.8318 -0.4463 2.5596
C 4.5337 -0.7004 1.6890
C 0.9490 0.9249 1.2608
H 1.0328 1.3830 0.2756
H 1.4340 -1.1678 1.0022
C -2.4929 1.0243 -5.6494
C -1.9843 0.9835 -3.1922
H 1.2533 1.6928 1.9753
H -1.4606 3.3576 -7.1479
H 1.7599 -1.1769 4.7548
C -0.5327 0.5847 1.4710
H -0.5698 -0.7336 4.6631
H -1.8926 -0.3688 2.8011
H 5.1164 0.0916 2.1556
N -1.1471 0.1023 0.2413
H -3.6709 -1.2871 -5.0380
H -1.0404 1.5194 1.7104
O -1.9451 2.5290 -7.1514
C 3.6201 -1.3794 2.7021
C 1.8995 -0.2590 1.3965
C -2.7739 -0.9003 -1.9488
C -3.2138 -0.8136 -4.1768
H -1.4757 1.9355 -3.2405
H 5.2136 -1.3971 1.2055

Structure: O=C(N[C@H]1CCC[C@H]2CCS[C@@H]2C1)c1cncc(/C=N/O)c1

43
C16H21N3O2S
C -1.5930 0.2180 -0.2590
H 1.5697 -2.7804 -2.4448
H 1.7446 -0.2524 -2.0947
O -7.3033 3.4329 0.3471
H 0.4537 -1.1382 0.4895
H 3.7480 -2.0774 -1.6676
C -3.9395 0.9356 0.0615
C 4.7183 -2.2095 0.9380
C -2.6421 1.2856 -0.2831
H 1.7948 0.4371 1.6013
C -4.9480 1.8980 0.0521
H 4.7291 -3.2518 1.2612
H 0.9399 -2.9109 -0.8202
H -0.1166 1.6111 -0.0335
N -7.3971 2.0647 0.6004
C 1.9777 0.3824 0.5270
H -8.1982 3.7321 0.5227
C 3.3448 -1.8095 0.4069
C -4.5896 3.2007 -0.3343
H -6.3829 0.3854 0.6476
H 3.2699 -3.5484 -0.8464
C 1.0754 -0.9062 -1.5278
H -5.3264 3.9849 -0.3627
H 5.4594 -2.0925 0.1435
N -3.3524 3.5440 -0.6939
C -2.4072 2.6036 -0.6651
H -1.4258 2.9245 -0.9939
H 0.1274 -0.9393 -2.0639
H 2.0378 1.4141 0.1657
O -1.8950 -0.9656 -0.2995
C 0.7927 -0.3146 -0.1426
H 6.1027 -1.2484 2.3321
H 4.4717 -1.5075 2.9719
S 4.5761 0.3792 1.4648
C -6.2878 1.4447 0.4414
C 5.0454 -1.2637 2.0785
C 3.0457 -2.4822 -0.9317
H 2.5936 -2.1050 1.1489
N -0.3084 0.6380 -0.1891
H -4.1449 -0.0920 0.3319
C 3.3330 -0.2770 0.2842
H 3.6873 -0.0128 -0.7132
C 1.6195 -2.3314 -1.4514

Structure: O=C(N[C@H]1CCC[C@H]2CCS[C@@H]2C1)c1cncc(/C=N\O)c1

42
C15H20N4OS2
C 0.0161 -2.7151 -2.5712
H 1.2451 -0.8193 -0.9049
H -2.2798 -1.3981 0.6575
H -1.5747 -1.7490 -1.5076
S -1.5067 3.2035 -0.8134
C -1.2746 2.8603 0.9573
H -0.5632 -0.6131 -2.4214
H -1.6378 -3.5987 0.3468
C 0.8630 -2.8825 -0.3633
H 0.9778 -3.0182 1.7852
C 1.2992 2.8278 -1.0251
C -1.0966 -3.1447 1.1768
C -0.7018 1.4877 1.3388
C -0.2144 -0.8079 0.6426
N 0.2843 -3.6457 -1.4796
C 0.3831 -3.4440 0.9727
C 0.6980 4.2532 0.4570
H -0.9595 0.8096 -0.5482
C 0.1700 3.8489 -1.0025
H 0.5668 -0.7354 1.4012
H 0.5566 -4.5214 0.9823
N 2.7636 2.4682 0.7098
N -0.6276 0.5595 0.3699
H 1.9584 -2.9051 -0.3877
H 0.9207 -2.4109 -3.1155
H -1.4571 -3.6176 2.0896
C 1.7433 3.1592 0.2543
N 1.9452 1.8626 -1.6385
C -0.3951 3.9978 1.4820
H -1.0021 4.8954 1.5896
S 3.1003 1.4238 -0.5306
H -2.2634 2.9020 1.4144
H 0.0149 3.7245 2.4529
O -0.3705 1.2929 2.4986
C -0.5543 -1.5228 -1.8211
H 1.1122 5.2574 0.5182
C 0.3866 -1.4249 -0.6122
H -1.5400 -1.2871 2.2392
C -1.3730 -1.6306 1.2185
H -0.6833 -3.1504 -3.2833
H 0.8839 -4.4090 -1.7588
H 0.1863 4.6170 -1.7705

Structure: O=C(N[C@H]1CCC[C@H]2NCC[C@H]21)[C@H]1C[C@H]2c3nsnc3[C@H]2S1

50
C17H28N2O3
H 2.2476 -0.1521 4.6073
H 0.5094 0.0195 -1.4286
C 0.8000 3.8510 3.5288
H 1.8072 1.7010 -0.4255
C 1.3328 -0.5855 1.2764
H -0.1992 2.2219 2.5281
C -0.8879 -1.0560 -3.1483
H 0.1756 -0.7223 3.0816
C 2.0596 3.7778 4.3761
H -2.2105 -3.3560 -1.1810
C -1.0725 -1.0000 -0.6302
H -0.9109 0.0328 -3.1910
O -3.1063 -3.6721 -4.1373
C 0.4128 0.4611 0.6275
C -1.8900 -1.7220 -4.0690
H 2.3728 -0.4068 0.9824
H -0.0783 3.9200 4.1716
H -2.3164 -4.2796 -5.9606
H 1.6109 -1.7083 3.0568
C 1.2966 1.5985 3.9589
O -1.6215 -1.3663 0.4002
N -1.3794 -1.5370 -1.8448
H -1.1916 -3.6214 -3.3764
H -1.9298 -1.4746 -6.2572
H -2.8313 -1.1691 -3.9991
C -1.7112 -2.2137 -5.4903
C -2.3920 -2.6015 -1.9405
H 1.0462 -1.5506 0.8585
H -0.7001 -2.5897 -5.6474
H 0.4310 1.3713 4.5945
H 2.9695 0.5167 3.1734
H 1.9936 4.3623 5.2932
C -2.7401 -3.3836 -5.5062
C 1.7237 2.4734 1.5776
H -3.6543 -3.1209 -6.0341
H 0.1348 -1.3975 -3.3427
C 1.2328 -0.7177 2.8004
H -0.4571 0.5803 1.2715
H -3.4061 -2.2143 -1.8222
H 2.9380 4.1103 3.8154
H 1.9972 3.4932 1.2983
C 2.0085 0.2961 3.6416
C 1.0612 1.8177 0.3684
C 0.8154 2.4986 2.8136
H 0.2868 2.4814 -0.0233
O 2.2168 2.4018 4.7134
H 2.6619 1.9691 1.8075
H 0.7935 4.6971 2.8435
C -2.1238 -3.0357 -3.3628
N -0.1257 0.0012 -0.6480

Structure: O=C(N[C@H]1CCC[C@H]2OCC[C@H]2CC1)N1C[C@H]2CCO[C@@H]2C1